**Calculated tautomers (gas phase, 298.15 K, ±0.4 kcal/mol)**

tautomer A	tautomer B	ΔH (A to B) (kcal/mol)	ΔG (A to B) (kcal/mol)	B at equilibrium (%)
S=C1CN=CS1	Sc1cncs1	-8.5	-8.7	>99
C#CC1=CCC(=S)S1	C#Cc1ccc(S)s1	-10.2	-10.5	>99
CC=C1C=CC(=S)S1	C=Cc1ccc(S)s1	1.0	0.6	26
C=CC1=CCC(=S)S1	C=Cc1ccc(S)s1	-8.6	-9.1	>99